**Reaction thermochemistry (calculated, isolated molecules, 298.15 K, ±0.03 eV)**

reaction: type; reaction enthalpy (eV); Gibbs energy of reaction (eV); log10 K
O=NOCC=CCCl + Br → O=NOCCC(Br)CCl: addition of hydrogen bromide to the C=C bond; -0.815; -0.317; 5.4
O=NOCC=CCCl + O → OCC=CCCl + O=NO: hydrolysis of the nitrite; 0.207; 0.153; -2.6
O=NOCC=CCCl + C=CC=C → O=NOCC1CC=CCC1CCl: Diels-Alder reaction with 1,3-butadiene; -1.796; -1.130; 19.1
O=NOCC=CCCl + C → CC=CCCl + CON=O: exchange of groups with methane; 0.159; 0.039; -0.7
O=NOCC=CCCl + Cl → O=NOCCC(Cl)CCl: addition of hydrogen chloride to the C=C bond; -0.733; -0.242; 4.1
O=NOCC=CCCl + Br → O=NOCC(Br)CCCl: addition of hydrogen bromide to the C=C bond; -0.825; -0.336; 5.7
O=NOCC=CCCl + O → O=NOCC=CCO + Cl: exchange of chlorine for hydroxyl; 0.246; 0.275; -4.6
O=NOCC=CCCl + Cl → O=NOCC(Cl)CCCl: addition of hydrogen chloride to the C=C bond; -0.742; -0.249; 4.2
CC=C=CCC + ClCl → CC=C=CC(C)Cl + Cl: chlorination of a saturated carbon; -1.332; -1.302; 22.0
CC=C=CCC + Br → CC=CC(Br)CC: addition of hydrogen bromide to the C=C bond; -1.261; -0.784; 13.3
CC=C=CCC + O → CC=CC(O)CC: addition of water to the C=C bond; -0.936; -0.439; 7.4
CC=C=CCC + C → C=C=CCC + CC: exchange of groups with methane; 0.185; 0.168; -2.8
CC=C=CCC + [H][H] → CC=CCCC: hydrogenation of the C=C bond; -1.710; -1.325; 22.4
CC=C=CCC + Cl → CCC=C(Cl)CC: addition of hydrogen chloride to the C=C bond; -1.166; -0.690; 11.7
CC=C=CCC + C=CC=C → CC=C1CC=CCC1CC: Diels-Alder reaction with 1,3-butadiene; -2.179; -1.526; 25.8
CC=C=CCC + [H][H] → CCC=CCC: hydrogenation of the C=C bond; -1.693; -1.290; 21.8
FCC1C=COC=C1 + C → CC1C=COC=C1 + CF: exchange of groups with methane; 0.250; 0.199; -3.4
FCC1C=COC=C1 + [H][H] → FCC1C=COCC1: hydrogenation of the C=C bond; -1.120; -0.725; 12.2
FCC1C=COC=C1 + ClCl → FCC1(Cl)C=COC=C1 + Cl: chlorination of a saturated carbon; -1.426; -1.390; 23.5
FCC1C=COC=C1 + BrBr → FCC1C=COC(Br)C1Br: addition of bromine to the C=C bond; -1.112; -0.593; 10.0
FCC1C=COC=C1 + Br → FCC1C=COCC1Br: addition of hydrogen bromide to the C=C bond; -0.531; -0.036; 0.6
FCC1C=COC=C1 + Br → FCC1C=COC(Br)C1: addition of hydrogen bromide to the C=C bond; -0.670; -0.183; 3.1
FCC1C=COC=C1 + O → OC1CC(CF)C=CO1: addition of water to the C=C bond; -0.618; -0.107; 1.8
FCC1C=COC=C1 + ClCl → FC(Cl)C1C=COC=C1 + Cl: chlorination of a saturated carbon; -1.380; -1.347; 22.8
CCCN(C)C(=O)CF + C → CCC + CN(C)C(=O)CF: exchange of groups with methane; 0.205; 0.110; -1.9
CCCN(C)C(=O)CF + ClCl → CN(CCCCl)C(=O)CF + Cl: chlorination of a saturated carbon; -1.275; -1.229; 20.8
CCCN(C)C(=O)CF + ClCl → CC(Cl)CN(C)C(=O)CF + Cl: chlorination of a saturated carbon; -1.395; -1.343; 22.7
CCCN(C)C(=O)CF + O → CCCNC + O=C(O)CF: hydrolysis of the C(=O)-N bond; 0.323; 0.260; -4.4
CP(C)C1NC1CCO → C=CC1NC1P(C)C + O: loss of water; 0.433; -0.070; 1.2
CP(C)C1NC1CCO + ClCl → CP(C)C1NC1C(Cl)CO + Cl: chlorination of a saturated carbon; -1.326; -1.300; 22.0
CP(C)C1NC1CCO + ClCl → CP(C)C1NC1CC(O)Cl + Cl: chlorination of a saturated carbon; -1.428; -1.400; 23.7
CP(C)C1NC1CCO + C → CC1NC1P(C)C + CCO: exchange of groups with methane; 0.277; 0.165; -2.8
CP(C)C1NC1CCO → CP(C)C1NC1CC=O + [H][H]: loss of hydrogen from the alcohol; 0.793; 0.395; -6.7
CP(C)C1NC1CCO + C → CCC1NC1P(C)C + CO: exchange of groups with methane; 0.323; 0.209; -3.5
CP(C)N(C=O)C(=O)O + O → CP(C)NC(=O)O + O=CO: hydrolysis of the C(=O)-N bond; -0.074; -0.160; 2.7
CP(C)N(C=O)C(=O)O + CN → CNC(=O)N(C=O)P(C)C + O: condensation of the acid with methylamine; -0.360; -0.339; 5.7
CP(C)N(C=O)C(=O)O + CO → COC(=O)N(C=O)P(C)C + O: esterification with methanol; -0.043; -0.024; 0.4
CP(C)N(C=O)C(=O)O + ClCl → CP(CCl)N(C=O)C(=O)O + Cl: chlorination of a saturated carbon; -1.086; -1.059; 17.9
CP(C)N(C=O)C(=O)O + O → CP(C)NC=O + O=C(O)O: hydrolysis of the C(=O)-N bond; 0.054; -0.013; 0.2
CP(C)N(C=O)C(=O)O + OO → CP(C)N(C(=O)O)C(=O)O + O: oxidation of the C(=O)-H group with hydrogen peroxide; -3.501; -3.430; 58.0
COCCC(=O)C=[N+]=[N-] + NO → COCCC(C=[N+]=[N-])=NO + O: oxime formation; -0.341; -0.310; 5.2
COCCC(=O)C=[N+]=[N-] + ClCl → COCC(Cl)C(=O)C=[N+]=[N-] + Cl: chlorination of a saturated carbon; -1.191; -1.183; 20.0
COCCC(=O)C=[N+]=[N-] + C → C=[N+]=[N-] + COCCC(C)=O: exchange of groups with methane; 0.377; 0.246; -4.2
COCCC(=O)C=[N+]=[N-] + C → CCC(=O)C=[N+]=[N-] + COC: exchange of groups with methane; 0.139; 0.029; -0.5
COCCC(=O)C=[N+]=[N-] + O → COCCC(=O)CO + N#N: exchange of diazo nitrogen for water; -2.300; -2.296; 38.8
COCCC(=O)C=[N+]=[N-] + O → COCCC(O)(O)C=[N+]=[N-]: hydration of the carbonyl group; -0.058; 0.434; -7.3
COCCC(=O)C=[N+]=[N-] + C#N → COCCC(O)(C#N)C=[N+]=[N-]: addition of hydrogen cyanide to the carbonyl group; -0.189; 0.288; -4.9
COCCC(=O)C=[N+]=[N-] + [H][H] → COCCC(O)C=[N+]=[N-]: hydrogenation of the C=O bond; -0.379; -0.020; 0.3
C=CC(O)C(F)(F)F + Cl → OC(CCCl)C(F)(F)F: addition of hydrogen chloride to the C=C bond; -0.742; -0.281; 4.8
C=CC(O)C(F)(F)F + Cl → CC(Cl)C(O)C(F)(F)F: addition of hydrogen chloride to the C=C bond; -0.727; -0.249; 4.2
C=CC(O)C(F)(F)F + C=CC=C → OC(C1CC=CCC1)C(F)(F)F: Diels-Alder reaction with 1,3-butadiene; -1.748; -1.098; 18.6
C=CC(O)C(F)(F)F + [H][H] → CCC(O)C(F)(F)F: hydrogenation of the C=C bond; -1.410; -1.039; 17.6
C=CC(O)C(F)(F)F + ClCl → C=CC(O)(Cl)C(F)(F)F + Cl: chlorination of a saturated carbon; -1.274; -1.237; 20.9
C=CC(O)C(F)(F)F + O → OCCC(O)C(F)(F)F: addition of water to the C=C bond; -0.489; 0.018; -0.3
C=CC(O)C(F)(F)F + O → CC(O)C(O)C(F)(F)F: addition of water to the C=C bond; -0.632; -0.127; 2.2
C=CC(O)C(F)(F)F + C → C=CC + OCC(F)(F)F: exchange of groups with methane; 0.185; 0.085; -1.4